# Proton affinities (computed, isolated molecules, 298.15 K, machine-learned potential, ±0.02 eV)

## CC(=O)ON=CCF

ion formed: atom, proton affinity (eV)
- CC(=O)O[NH+]=CCF: N, 8.909

## CC(=O)ON=CCN

- CC(=O)ON=CC[NH3+]: N, 9.476
- CC(=O)O[NH+]=CCN: N, 9.413

## CC(=O)ON=CCO

- CC(=O)O[NH+]=CCO: N, 9.200
- CC(=[OH+])ON=CCO: O, 8.918
- CC(=O)[OH+]N=CCO: O, 8.167

## CC(=O)ON=CCc1ccccc1

- CC(=O)O[NH+]=CCc1ccccc1: N, 9.376
- CC(=[OH+])ON=CCc1ccccc1: O, 9.087
- CC(=O)[OH+]N=CCc1ccccc1: O, 8.168

## CC(=O)ON=CF

- CC(=O)O[NH+]=CF: N, 8.475

## CC(=O)ON=COc1ccccc1

- CC(=O)O[NH+]=COc1ccccc1: N, 9.351
- CC(=O)ON=C[OH+]c1ccccc1: O, 7.692

## CC(=O)ON=CP(C)C

- CC(=O)ON=C[PH+](C)C: P, 9.536
- CC(=O)O[NH+]=CP(C)C: N, 9.320
- CC(=[OH+])ON=CP(C)C: O, 9.119
- CC(=O)[OH+]N=CP(C)C: O, 8.071

## CC(=O)ON=CS

- CC(=O)O[NH+]=CS: N, 9.005
- CC(=[OH+])ON=CS: O, 8.854
- CC(=O)[OH+]N=CS: O, 7.648
- CC(=O)ON=C[SH2+]: S, 7.449